**Computed conformers (isolated molecules, atoms numbered as in the SMILES, hydrogens last, ±0.4 kJ/mol)**

CN(C)C1(C(=O)O[C@H]2CS[C@@H](Oc3ccccc3)C2)CCCC1

| conformer | shape | relative energy (kJ/mol) |
| --- | --- | --- |
| 1 | C1-N2-C4-C5 -81°; N2-C4-C5-O6 -105°; C4-C5-O7-C8 -178°; C5-O7-C8-C9 78°; S10-C11-O12-C13 -70° | 0.00 |
| 2 | C1-N2-C4-C5 62°; N2-C4-C5-O6 -12°; C4-C5-O7-C8 178°; C5-O7-C8-C9 162°; S10-C11-O12-C13 -71° | 0.62 |
| 3 | C1-N2-C4-C5 -63°; N2-C4-C5-O6 -81°; C4-C5-O7-C8 -176°; C5-O7-C8-C9 165°; S10-C11-O12-C13 -73° | 4.99 |
| 4 | C1-N2-C4-C5 47°; N2-C4-C5-O6 -108°; C4-C5-O7-C8 -177°; C5-O7-C8-C9 79°; S10-C11-O12-C13 -72° | 9.20 |
| 5 | C1-N2-C4-C5 -46°; N2-C4-C5-O6 114°; C4-C5-O7-C8 179°; C5-O7-C8-C9 164°; S10-C11-O12-C13 -74° | 9.45 |

CN(C)[C@]1(C(C)(C)C)CCC[C@H]2OC[C@H](NO)C[C@@H]21

| conformer | shape | relative energy (kJ/mol) |
| --- | --- | --- |
| 1 | C1-N2-C4-C5 -83°; N2-C4-C5-C6 42°; C14-C15-N16-O17 56°; C15-N16-O17-H46 124°; N2 on C4 axial; C5 on C4 equatorial; O13 on C12 equatorial; C18 on C19 equatorial; C11 on C12 equatorial; N16 on C15 equatorial; C4 on C19 equatorial | 0.00 |
| 2 | C1-N2-C4-C5 -83°; N2-C4-C5-C6 42°; C14-C15-N16-O17 169°; C15-N16-O17-H46 126°; N2 on C4 axial; C5 on C4 equatorial; O13 on C12 equatorial; C18 on C19 equatorial; C11 on C12 equatorial; N16 on C15 equatorial; C4 on C19 equatorial | 0.49 |
| 3 | C1-N2-C4-C5 -83°; N2-C4-C5-C6 165°; C14-C15-N16-O17 -179°; C15-N16-O17-H46 -124°; N2 on C4 axial; C5 on C4 equatorial; O13 on C12 equatorial; C18 on C19 equatorial; C11 on C12 equatorial; N16 on C15 equatorial; C4 on C19 equatorial | 1.69 |

CN(C)[C@]1(C(C)(C)C)CCC[C@@H]2OC[C@H](NO)C[C@H]21

| conformer | shape | relative energy (kJ/mol) |
| --- | --- | --- |
| 1 | C1-N2-C4-C5 -166°; N2-C4-C5-C6 150°; C14-C15-N16-O17 163°; C15-N16-O17-H46 124° | 0.00 |
| 2 | C1-N2-C4-C5 -164°; N2-C4-C5-C6 -96°; C14-C15-N16-O17 80°; C15-N16-O17-H46 -126° | 4.39 |
| 3 | C1-N2-C4-C5 -163°; N2-C4-C5-C6 26°; C14-C15-N16-O17 175°; C15-N16-O17-H46 -125° | 6.36 |
| 4 | C1-N2-C4-C5 -69°; N2-C4-C5-C6 67°; C14-C15-N16-O17 69°; C15-N16-O17-H46 -122° | 8.88 |

CN(C)[C@]1(C(C)(C)C)COC[C@@H](CNc2ccncc2C#N)C1

| conformer | shape | relative energy (kJ/mol) |
| --- | --- | --- |
| 1 | C1-N2-C4-C5 -59°; N2-C4-C5-C6 -42°; C11-C12-C13-N14 -64°; C12-C13-N14-C15 -73°; C13-N14-C15-C16 -9°; N2 on C4 axial; C5 on C4 equatorial; C13 on C12 equatorial | 0.00 |
| 2 | C1-N2-C4-C5 -58°; N2-C4-C5-C6 79°; C11-C12-C13-N14 -66°; C12-C13-N14-C15 177°; C13-N14-C15-C16 -8°; N2 on C4 axial; C5 on C4 equatorial; C13 on C12 equatorial | 1.29 |
| 3 | C1-N2-C4-C5 129°; N2-C4-C5-C6 172°; C11-C12-C13-N14 -176°; C12-C13-N14-C15 -90°; C13-N14-C15-C16 -16°; N2 on C4 axial; C5 on C4 equatorial; C13 on C12 equatorial | 2.19 |
| 4 | C1-N2-C4-C5 -95°; N2-C4-C5-C6 52°; C11-C12-C13-N14 63°; C12-C13-N14-C15 176°; C13-N14-C15-C16 3°; N2 on C4 axial; C5 on C4 equatorial; C13 on C12 equatorial | 5.15 |
| 5 | C1-N2-C4-C5 60°; N2-C4-C5-C6 -75°; C11-C12-C13-N14 56°; C12-C13-N14-C15 177°; C13-N14-C15-C16 1°; hydrogen bond N14-H···O10 2.09 Å | 11.87 |

CN(C)C1([C@](Cl)(/C=N\O)Cc2nnsn2)COOC1

| conformer | shape | relative energy (kJ/mol) |
| --- | --- | --- |
| 1 | C1-N2-C4-C5 58°; N2-C4-C5-Cl6 -79°; C4-C5-C7-N8 -98°; C7-N8-O9-H27 -179°; C4-C5-C10-C11 170° | 0.00 |
| 2 | C1-N2-C4-C5 65°; N2-C4-C5-Cl6 -77°; C4-C5-C7-N8 -168°; C7-N8-O9-H27 179°; C4-C5-C10-C11 63° | 0.45 |
| 3 | C1-N2-C4-C5 108°; N2-C4-C5-Cl6 65°; C4-C5-C7-N8 -84°; C7-N8-O9-H27 -176°; C4-C5-C10-C11 164° | 4.90 |
| 4 | C1-N2-C4-C5 -69°; N2-C4-C5-Cl6 70°; C4-C5-C7-N8 -90°; C7-N8-O9-H27 -176°; C4-C5-C10-C11 172° | 6.39 |

CN(C)[C@]1(C(F)(F)F)C[C@H](C(C)(C)CP(C)C)C[C@@H](NN)S1

| conformer | shape | relative energy (kJ/mol) |
| --- | --- | --- |
| 1 | C1-N2-C4-C5 71°; N2-C4-C5-F6 -64°; C9-C10-C11-C12 -74°; C10-C11-C14-P15 173°; C11-C14-P15-C16 -95°; N2 on C4 equatorial; C5 on C4 axial; C11 on C10 equatorial; N20 on C19 axial | 0.00 |
| 2 | C1-N2-C4-C5 -50°; N2-C4-C5-F6 -163°; C9-C10-C11-C12 -174°; C10-C11-C14-P15 -172°; C11-C14-P15-C16 -166° | 5.69 |
| 3 | C1-N2-C4-C5 74°; N2-C4-C5-F6 68°; C9-C10-C11-C12 69°; C10-C11-C14-P15 86°; C11-C14-P15-C16 -164° | 11.71 |
| 4 | C1-N2-C4-C5 -58°; N2-C4-C5-F6 69°; C9-C10-C11-C12 58°; C10-C11-C14-P15 -65°; C11-C14-P15-C16 95° | 11.90 |
| 5 | C1-N2-C4-C5 -58°; N2-C4-C5-F6 -170°; C9-C10-C11-C12 -175°; C10-C11-C14-P15 -166°; C11-C14-P15-C16 -38° | 15.82 |